# Calculated bond dissociation enthalpies of CS(=O)(=O)c1ccc2cc(O)oc2c1 (isolated molecules, 298.15 K, from a machine-learned potential, ±2 kJ/mol)

bond	radicals formed	bond dissociation enthalpy (kJ/mol)
C-H	CS(=O)(=O)c1ccc2[c]c(O)oc2c1 + hydrogen atom, [H]	511.7
C-O	CS(=O)(=O)c1ccc2c[c]oc2c1 + hydroxyl radical, [OH]	503.9
C-H	CS(=O)(=O)c1[c]c2oc(O)cc2cc1 + hydrogen atom, [H]	489.2
C-H	CS(=O)(=O)c1[c]cc2cc(O)oc2c1 + hydrogen atom, [H]	480.3
C-H	CS(=O)(=O)c1c[c]c2cc(O)oc2c1 + hydrogen atom, [H]	477.4
C-H	[CH2]S(=O)(=O)c1ccc2cc(O)oc2c1 + hydrogen atom, [H]	435.2
C-S	C[S](=O)=O + Oc1cc2cc[c]cc2o1	353.7
C-S	methyl radical, [CH3] + O=[S](=O)c1ccc2cc(O)oc2c1	299.8
O-H	CS(=O)(=O)c1ccc2cc([O])oc2c1 + hydrogen atom, [H]	297.6